Deprotonation enthalpies (calculated, gas phase, 298.15 K, ±0.4 kcal/mol)

CC(=S)CCO:

| ion formed | atom | deprotonation enthalpy (kcal/mol) |
| --- | --- | --- |
| CC(=S)CC[O-] | O | 360.3 |

CC(=S)CO:

| ion formed | atom | deprotonation enthalpy (kcal/mol) |
| --- | --- | --- |
| CC(=S)C[O-] | O | 361.5 |